A relaxed molecule: computed positions (Å); atoms in the order of the SMILES, hydrogens last

CS(=O)(=O)COS(=O)(=O)O

Bonds of each atom but hydrogen, with their lengths:
C1: S2 1.758, H11 1.087, H12 1.088, H13 1.087
S2: C1 1.758, O3 1.427, O4 1.445, C5 1.793
O3: S2 1.427
O4: S2 1.445
C5: S2 1.793, O6 1.413, H14 1.087, H15 1.090
O6: C5 1.413, S7 1.613
S7: O6 1.613, O8 1.405, O9 1.417, O10 1.549
O8: S7 1.405
O9: S7 1.417
O10: S7 1.549, H16 0.985

Angles: C1–S2–O3 110°, C1–S2–O4 108°, C1–S2–C5 104°, O3–S2–O4 120°, O3–S2–C5 107°, O4–S2–C5 107°, S2–C5–O6 111°, C5–O6–S7 119°, O6–S7–O8 105°, O6–S7–O9 107°, O6–S7–O10 102°, O8–S7–O9 123°, O8–S7–O10 107°, O9–S7–O10 111°

atom,x (Å),y (Å),z (Å)
C1,-2.153,0.185,0.230
S2,-0.918,-1.020,-0.109
O3,-1.476,-2.094,-0.865
O4,-0.228,-1.300,1.129
C5,0.239,-0.166,-1.180
O6,0.772,0.979,-0.546
S7,2.130,0.824,0.311
O8,2.715,2.101,0.310
O9,2.796,-0.330,-0.170
O10,1.576,0.580,1.737
H11,-1.678,1.063,0.661
H12,-2.827,-0.277,0.948
H13,-2.679,0.421,-0.691
H14,-0.298,0.164,-2.065
H15,1.006,-0.897,-1.434
H16,1.022,-0.234,1.729